Vibrations (computed, isolated molecules, harmonic)

**NN[C@H]1CCC[C@H]1[C@@H](O)c1cccnn1, C10H16N4O**

Harmonic vibrations (cm^-1): 35, 47, 87, 106, 127, 138, 217, 235, 250, 283, 328, 354, 373, 378, 427, 475, 545, 563, 607, 637, 655, 682, 766, 770, 802, 821, 830, 867, 895, 910, 916, 966, 967, 980, 1015, 1019, 1032, 1037, 1062, 1067, 1093, 1096, 1123, 1171, 1174, 1186, 1194, 1205, 1224, 1245, 1270, 1280, 1289, 1298, 1306, 1323, 1338, 1348, 1359, 1399, 1411, 1428, 1458, 1494, 1496, 1499, 1502, 1524, 1603, 1629, 1694, 2937, 3029, 3045, 3050, 3056, 3072, 3095, 3119, 3135, 3190, 3206, 3225, 3425, 3530, 3547, 3570
Zero-point energy: 701 kJ/mol
Entropy at 298.15 K (vibrations below 60 cm^-1 counted as 60): 480.5 J/(mol K)
Rotational constants (GHz): 1.137, 0.403, 0.326

**NN[C@H]1CCC[C@@H]1CNc1cccnc1, C11H18N4**

Harmonic vibrations (cm^-1): 30, 32, 36, 60, 115, 132, 160, 205, 214, 269, 310, 327, 345, 416, 444, 477, 514, 526, 553, 596, 629, 638, 720, 737, 771, 807, 812, 842, 853, 910, 912, 928, 933, 971, 974, 985, 1018, 1029, 1031, 1062, 1078, 1086, 1099, 1130, 1144, 1154, 1178, 1193, 1216, 1233, 1259, 1268, 1270, 1287, 1312, 1314, 1324, 1331, 1338, 1348, 1368, 1372, 1395, 1407, 1444, 1493, 1498, 1502, 1505, 1518, 1522, 1558, 1633, 1637, 1673, 2997, 3015, 3033, 3037, 3046, 3068, 3089, 3092, 3105, 3118, 3141, 3180, 3194, 3207, 3424, 3459, 3535, 3579
Zero-point energy: 764 kJ/mol
Entropy at 298.15 K (vibrations below 60 cm^-1 counted as 60): 499.2 J/(mol K)
Rotational constants (GHz): 0.983, 0.366, 0.314

**NN[C@H]1CCC[C@@H]1Cc1ccccn1, C11H17N3**

Harmonic vibrations (cm^-1): 20, 52, 57, 109, 135, 188, 206, 236, 283, 312, 325, 400, 410, 446, 488, 527, 556, 606, 635, 664, 745, 762, 829, 838, 868, 876, 893, 902, 932, 943, 976, 983, 997, 1012, 1012, 1014, 1058, 1071, 1072, 1110, 1127, 1151, 1158, 1167, 1195, 1206, 1228, 1244, 1262, 1273, 1289, 1298, 1318, 1325, 1329, 1333, 1354, 1367, 1395, 1410, 1467, 1478, 1491, 1497, 1512, 1513, 1524, 1618, 1641, 1677, 2901, 3018, 3033, 3038, 3045, 3056, 3088, 3093, 3098, 3105, 3173, 3184, 3199, 3214, 3400, 3516, 3554
Zero-point energy: 718 kJ/mol
Entropy at 298.15 K (vibrations below 60 cm^-1 counted as 60): 469.6 J/(mol K)
Rotational constants (GHz): 1.167, 0.462, 0.376

**NN[C@H]1CCC[C@H]1Oc1c[nH]c(S)n1, C8H14N4OS**

Harmonic vibrations (cm^-1): 32, 36, 71, 78, 140, 166, 174, 200, 226, 234, 299, 326, 350, 411, 431, 480, 486, 552, 589, 636, 651, 657, 687, 726, 764, 767, 820, 872, 901, 913, 949, 955, 976, 987, 1009, 1020, 1044, 1076, 1103, 1116, 1161, 1179, 1214, 1221, 1228, 1256, 1289, 1307, 1312, 1328, 1331, 1349, 1353, 1362, 1386, 1392, 1453, 1484, 1491, 1504, 1514, 1518, 1612, 1675, 2674, 3021, 3057, 3059, 3074, 3106, 3116, 3120, 3130, 3296, 3431, 3527, 3568, 3672
Zero-point energy: 608 kJ/mol
Entropy at 298.15 K (vibrations below 60 cm^-1 counted as 60): 489.2 J/(mol K)
Rotational constants (GHz): 1.272, 0.359, 0.324

**NN[C@H]1CCC[C@]2(Br)CC[C@@H](C(=O)CCCOc3nnn[nH]3)C[C@H]12, C15H25BrN6O2**

Harmonic vibrations (cm^-1): 5, 36, 49, 60, 72, 83, 87, 119, 125, 135, 150, 158, 178, 197, 217, 231, 253, 275, 279, 291, 319, 334, 346, 364, 377, 385, 402, 448, 451, 471, 493, 495, 525, 548, 553, 580, 638, 663, 698, 719, 721, 754, 759, 786, 809, 824, 864, 886, 888, 900, 908, 916, 943, 954, 972, 990, 995, 1003, 1028, 1039, 1043, 1062, 1065, 1069, 1079, 1083, 1094, 1114, 1125, 1136, 1143, 1160, 1168, 1180, 1194, 1201, 1206, 1230, 1242, 1253, 1267, 1283, 1293, 1302, 1312, 1314, 1316, 1325, 1329, 1338, 1348, 1365, 1370, 1377, 1382, 1383, 1383, 1394, 1399, 1402, 1419, 1423, 1480, 1481, 1486, 1487, 1490, 1497, 1501, 1502, 1505, 1506, 1512, 1640, 1677, 1758, 2990, 3016, 3025, 3035, 3037, 3039, 3041, 3044, 3045, 3048, 3065, 3075, 3078, 3080, 3084, 3090, 3092, 3094, 3110, 3127, 3143, 3450, 3498, 3558, 3646
Zero-point energy: 1097 kJ/mol
Entropy at 298.15 K (vibrations below 60 cm^-1 counted as 60): 658.5 J/(mol K)
Rotational constants (GHz): 0.321, 0.136, 0.124

**NN[C@H]1CCC[C@@]2(Br)CC[C@H](C(=O)CCCOc3nnn[nH]3)C[C@@H]12, C15H25BrN6O2**

Harmonic vibrations (cm^-1): 30, 34, 48, 59, 72, 88, 91, 106, 141, 147, 164, 172, 192, 202, 222, 227, 264, 272, 305, 317, 332, 338, 342, 352, 366, 403, 411, 425, 447, 459, 480, 495, 500, 528, 549, 588, 639, 646, 699, 713, 727, 743, 774, 796, 819, 837, 863, 870, 876, 895, 908, 917, 954, 965, 976, 991, 1000, 1004, 1026, 1028, 1044, 1057, 1063, 1071, 1075, 1078, 1085, 1094, 1133, 1142, 1147, 1153, 1159, 1168, 1180, 1191, 1203, 1211, 1241, 1248, 1251, 1273, 1278, 1298, 1310, 1316, 1317, 1331, 1342, 1352, 1356, 1368, 1374, 1380, 1382, 1385, 1390, 1394, 1398, 1411, 1424, 1425, 1464, 1474, 1478, 1478, 1486, 1496, 1497, 1510, 1517, 1520, 1527, 1635, 1672, 1750, 2991, 3002, 3007, 3020, 3033, 3038, 3042, 3044, 3049, 3056, 3066, 3071, 3081, 3091, 3091, 3104, 3111, 3112, 3113, 3120, 3130, 3436, 3446, 3574, 3676
Zero-point energy: 1097 kJ/mol
Entropy at 298.15 K (vibrations below 60 cm^-1 counted as 60): 652.2 J/(mol K)
Rotational constants (GHz): 0.228, 0.218, 0.174